Vibrations (calculated, isolated molecules, harmonic):

C1C[C@H]2CC[C@H]3OCO[C@@H]3[C@@H]2C1, C10H16O2

Vibrational wavenumbers, cm⁻¹: 56, 70, 111, 174, 186, 215, 286, 347, 386, 421, 456, 510, 611, 647, 722, 747, 778, 782, 850, 896, 912, 925, 950, 978, 994, 1004, 1016, 1025, 1063, 1100, 1116, 1135, 1141, 1153, 1161, 1181, 1193, 1209, 1228, 1249, 1258, 1275, 1280, 1296, 1316, 1322, 1331, 1333, 1338, 1369, 1392, 1410, 1414, 1424, 1428, 1436, 1492, 1495, 1505, 1516, 1522, 1554, 2971, 2994, 3006, 3020, 3032, 3034, 3041, 3058, 3061, 3068, 3083, 3084, 3093, 3107, 3112, 3123
Zero-point energy: 661.4 kJ/mol
Entropy at 298.15 K (vibrations below 60 cm^-1 counted as 60): 419.2 J/(mol K)
Rotational constants (GHz): 1.711, 0.774, 0.572

C1C[C@H]2CC[C@@H]3OCO[C@H]3[C@@H]2C1, C10H16O2

Vibrational wavenumbers, cm⁻¹: 47, 73, 138, 153, 225, 263, 273, 372, 402, 417, 466, 518, 558, 631, 686, 728, 772, 834, 868, 893, 914, 942, 963, 976, 1003, 1012, 1026, 1031, 1047, 1094, 1122, 1132, 1143, 1153, 1162, 1181, 1197, 1213, 1221, 1229, 1243, 1274, 1281, 1286, 1300, 1322, 1329, 1341, 1345, 1358, 1378, 1391, 1399, 1419, 1431, 1452, 1491, 1495, 1502, 1506, 1522, 1555, 2965, 2977, 2982, 3015, 3024, 3033, 3040, 3045, 3048, 3067, 3081, 3084, 3092, 3104, 3107, 3121
Zero-point energy: 660.8 kJ/mol
Entropy at 298.15 K (vibrations below 60 cm^-1 counted as 60): 415.4 J/(mol K)
Rotational constants (GHz): 1.782, 0.739, 0.549

FC/C=C\C=C/CF, C6H8F2

Vibrational wavenumbers, cm⁻¹: 31, 49, 52, 145, 230, 258, 306, 431, 512, 518, 687, 724, 807, 952, 986, 993, 1013, 1014, 1044, 1058, 1091, 1170, 1259, 1268, 1275, 1301, 1366, 1403, 1430, 1482, 1513, 1514, 1658, 1711, 3058, 3059, 3125, 3126, 3169, 3170, 3186, 3193
Zero-point energy: 337.0 kJ/mol
Entropy at 298.15 K (vibrations below 60 cm^-1 counted as 60): 394.0 J/(mol K)
Rotational constants (GHz): 8.796, 0.605, 0.587

FC/C=C\C=C\CF, C6H8F2

Vibrational wavenumbers, cm⁻¹: 44, 66, 102, 153, 202, 250, 320, 345, 488, 614, 655, 734, 829, 943, 970, 993, 1017, 1031, 1044, 1063, 1124, 1168, 1251, 1274, 1276, 1295, 1333, 1394, 1425, 1457, 1508, 1516, 1672, 1720, 3042, 3058, 3084, 3126, 3152, 3153, 3180, 3199
Zero-point energy: 336.6 kJ/mol
Entropy at 298.15 K (vibrations below 60 cm^-1 counted as 60): 391.9 J/(mol K)
Rotational constants (GHz): 4.503, 0.737, 0.651

O=C(O)[C@H]1C[C@H]([N+](=O)[O-])C(=O)O1, C5H5NO6

Vibrational wavenumbers, cm⁻¹: 40, 46, 65, 82, 162, 192, 292, 322, 382, 420, 505, 531, 611, 624, 679, 703, 764, 788, 810, 850, 873, 971, 1002, 1042, 1072, 1112, 1162, 1185, 1214, 1270, 1305, 1308, 1338, 1370, 1399, 1442, 1499, 1628, 1834, 1883, 3094, 3145, 3148, 3161, 3762
Zero-point energy: 305.6 kJ/mol
Entropy at 298.15 K (vibrations below 60 cm^-1 counted as 60): 430.4 J/(mol K)
Rotational constants (GHz): 1.878, 0.625, 0.577

O=C(O)[C@H]1C[C@@H]([N+](=O)[O-])C(=O)O1, C5H5NO6

Vibrational wavenumbers, cm⁻¹: 31, 65, 72, 101, 163, 210, 292, 340, 414, 429, 489, 551, 589, 606, 655, 704, 716, 770, 795, 844, 901, 934, 1011, 1033, 1076, 1119, 1156, 1198, 1223, 1252, 1312, 1328, 1334, 1364, 1396, 1422, 1483, 1625, 1855, 1872, 3095, 3109, 3167, 3171, 3773
Zero-point energy: 305.3 kJ/mol
Entropy at 298.15 K (vibrations below 60 cm^-1 counted as 60): 425.0 J/(mol K)
Rotational constants (GHz): 1.439, 0.869, 0.706